Calculated bond dissociation enthalpies of CS(=O)(=O)CNS(=O)(=O)CCc1ccccc1 (isolated molecules, 298.15 K, machine-learned potential, ±3 kJ/mol):

bond	radicals formed	bond dissociation enthalpy (kJ/mol)
C-S	C[S](=O)=O + [CH2]NS(=O)(=O)CCc1ccccc1	280
C-S	methyl radical, [CH3] + O=[S](=O)CNS(=O)(=O)CCc1ccccc1	302
N-S	CS(=O)(=O)C[NH] + O=[S](=O)CCc1ccccc1	321
C-S	CS(=O)(=O)CN[S](=O)=O + [CH2]Cc1ccccc1	333
C-C	[CH2]S(=O)(=O)NCS(C)(=O)=O + benzyl radical, [CH2]c1ccccc1	346
C-H	CS(=O)(=O)CNS(=O)(=O)C[CH]c1ccccc1 + hydrogen atom, [H]	373
C-N	[CH2]S(C)(=O)=O + [NH]S(=O)(=O)CCc1ccccc1	389
C-H	CS(=O)(=O)[CH]NS(=O)(=O)CCc1ccccc1 + hydrogen atom, [H]	401
C-H	CS(=O)(=O)CNS(=O)(=O)[CH]Cc1ccccc1 + hydrogen atom, [H]	419
N-H	CS(=O)(=O)C[N]S(=O)(=O)CCc1ccccc1 + hydrogen atom, [H]	438
C-C	[CH2]CS(=O)(=O)NCS(C)(=O)=O + phenyl radical, [c]1ccccc1	438
C-H	[CH2]S(=O)(=O)CNS(=O)(=O)CCc1ccccc1 + hydrogen atom, [H]	439
C-H	CS(=O)(=O)CNS(=O)(=O)CCc1c[c]ccc1 + hydrogen atom, [H]	473
C-H	CS(=O)(=O)CNS(=O)(=O)CCc1[c]cccc1 + hydrogen atom, [H]	473
C-H	CS(=O)(=O)CNS(=O)(=O)CCc1cc[c]cc1 + hydrogen atom, [H]	475